## Reaction enthalpies from bond strengths, computed (isolated molecules, 298.15 K, bond dissociation enthalpies in kJ/mol, ±2 kJ/mol)

N#CCc1nccc(Br)n1 + ClCl (chlorine) → N#CC(Cl)c1nccc(Br)n1 + Cl (hydrogen chloride): ΔH -89 kJ/mol
  broken: C-H in N#CCc1nccc(Br)n1 360, Cl-Cl in ClCl (chlorine) 242
  formed: C-Cl in N#CC(Cl)c1nccc(Br)n1 260, H-Cl in Cl (hydrogen chloride) 431

c1ccc(C2CC2)cc1 (cyclopropylbenzene) + CCl (chloromethane) → Cc1cccc(C2CC2)c1 + Cl (hydrogen chloride): ΔH -42 kJ/mol
  broken: C-H in c1ccc(C2CC2)cc1 (cyclopropylbenzene) 470, C-Cl in CCl (chloromethane) 350
  formed: C-C in Cc1cccc(C2CC2)c1 431, H-Cl in Cl (hydrogen chloride) 431